# Calculated electron affinities of radicals (isolated molecules, 298.15 K, ±0.02 eV)

radical: anion; electron affinity (eV)
CCC1CO[C](C=O)C1: CCC1CO[C-](C=O)C1; 1.115
CO[CH]C(=O)COC: CO[CH-]C(=O)COC; 1.632
[CH2]C(=O)OC1CC1: [CH2-]C(=O)OC1CC1; 1.779
CN1CC(CO)[CH]C1=O: CN1CC(CO)[CH-]C1=O; 1.820
NC1CCC([S])C1: NC1CCC([S-])C1; 2.083
[CH2]C(=O)CCC(=S)C=C: C=CC(=S)CCC([CH2-])=O; 2.300
CN1CC(C[O])CC1=O: CN1CC(C[O-])CC1=O; 2.332
C=CC(=S)C[CH]C(C)=O: C=CC(=S)C[CH-]C(C)=O; 2.347
O=S(=O)([CH]S)NCCO: O=S(=O)([CH-]S)NCCO; 2.398
[C]#CCC(=C)C1CC1: [C-]#CCC(=C)C1CC1; 2.987
O=S(=O)(C[S])NCCO: O=S(=O)(C[S-])NCCO; 3.379
O=S(=O)(CS)[N]CCO: O=S(=O)(CS)[N-]CCO; 3.522
[O]C(=O)c1cccnn1: O=C([O-])c1cccnn1; 3.829